## Calculated electron affinities of radicals (isolated molecules, 298.15 K, from a machine-learned potential, ±0.02 eV)

| radical | anion | electron affinity (eV) |
| --- | --- | --- |
| O=C[C](CCCl)C(F)(F)F | O=C[C-](CCCl)C(F)(F)F | 3.082 |